**Bond dissociation enthalpies (calculated, isolated molecules, 298.15 K, ±2 kJ/mol)**

CC(C)(C)C=CC1CC1:

bond,radicals formed,bond dissociation enthalpy (kJ/mol)
C-C,[CH3] + C[C](C)C=CC1CC1,303.3
C-H,CC(C)(C)C=C[C]1CC1 + [H],397.8
C-C,C[C](C)C + [CH]=CC1CC1,406.2
C-H,[CH2]C(C)(C)C=CC1CC1 + [H],427.8
C-H,CC(C)(C)C=[C]C1CC1 + [H],444.2
C-H,CC(C)(C)C=CC1[CH]C1 + [H],452.0
C-H,CC(C)(C)[C]=CC1CC1 + [H],452.4
C-C,[CH]=CC(C)(C)C + [CH]1CC1,457.4

CC(C)(C)C=CC=O:

bond,radicals formed,bond dissociation enthalpy (kJ/mol)
C-C,[CH3] + C[C](C)C=CC=O,292.3
C-H,CC(C)(C)C=C[C]=O + [H],378.2
C-C,[CH]=CC(C)(C)C + [CH]=O,410.0
C-C,C[C](C)C + [CH]=CC=O,419.7
C-H,[CH2]C(C)(C)C=CC=O + [H],428.1
C-H,CC(C)(C)[C]=CC=O + [H],454.6
C-H,CC(C)(C)C=[C]C=O + [H],470.5

CC(C)(C)C=CCC#N:

bond,radicals formed,bond dissociation enthalpy (kJ/mol)
C-C,[CH3] + C[C](C)C=CCC#N,307.9
C-H,CC(C)(C)C=C[CH]C#N + [H],339.8
C-C,[CH]=CC(C)(C)C + [CH2]C#N,393.4
C-C,C[C](C)C + [CH]=CCC#N,416.8
C-H,[CH2]C(C)(C)C=CCC#N + [H],428.9
C-C,[CH2]C=CC(C)(C)C + [C]#N,446.3
C-H,CC(C)(C)[C]=CCC#N + [H],456.2
C-H,CC(C)(C)C=[C]CC#N + [H],460.2

CC(C)(C)C=CCF:

bond,radicals formed,bond dissociation enthalpy (kJ/mol)
C-C,[CH3] + C[C](C)C=CCF,305.8
C-H,CC(C)(C)C=C[CH]F + [H],355.8
C-F,[CH2]C=CC(C)(C)C + [F],410.2
C-C,C[C](C)C + [CH]=CCF,413.6
C-C,[CH]=CC(C)(C)C + [CH2]F,427.1
C-H,[CH2]C(C)(C)C=CCF + [H],428.3
C-H,CC(C)(C)[C]=CCF + [H],453.4
C-H,CC(C)(C)C=[C]CF + [H],459.6

CC(C)(C)C=CCN:

bond,radicals formed,bond dissociation enthalpy (kJ/mol)
C-N,[CH2]C=CC(C)(C)C + [NH2],298.4
C-C,[CH3] + C[C](C)C=CCN,306.7
C-H,CC(C)(C)C=C[CH]N + [H],327.5
C-C,[CH]=CC(C)(C)C + [CH2]N,389.4
C-C,C[C](C)C + [CH]=CCN,410.2
N-H,CC(C)(C)C=CC[NH] + [H],419.9
C-H,[CH2]C(C)(C)C=CCN + [H],428.1
C-H,CC(C)(C)C=[C]CN + [H],450.8
C-H,CC(C)(C)[C]=CCN + [H],452.7

CC(C)(C)C=C[N+](=O)[O-]:

bond,radicals formed,bond dissociation enthalpy (kJ/mol)
C-C,[CH3] + C[C](C)C=C[N+](=O)[O-],296.4
C-N,[CH]=CC(C)(C)C + O=[N+][O-],302.8
C-C,C[C](C)C + [CH]=C[N+](=O)[O-],428.2
C-H,[CH2]C(C)(C)C=C[N+](=O)[O-] + [H],429.0
C-H,CC(C)(C)[C]=C[N+](=O)[O-] + [H],462.0
C-H,CC(C)(C)C=[C][N+](=O)[O-] + [H],487.3